Conformers, computed (gas phase, atoms numbered as in the SMILES, hydrogens last, from a machine-learned potential, ±0.4 kJ/mol)

COCc1ccc([SiH3])[nH]1

conformer	shape	relative energy (kJ/mol)
1	C1-O2-C3-C4 -68°; O2-C3-C4-C5 132°	0.0
2	C1-O2-C3-C4 176°; O2-C3-C4-C5 148°	1.7
3	C1-O2-C3-C4 62°; O2-C3-C4-C5 71°	7.7

COc1ccc(-c2ccc(-c3cccs3)[nH]2)cc1

conformer	shape	relative energy (kJ/mol)
1	C1-O2-C3-C4 1°; C5-C6-C7-C8 154°; C9-C10-C11-C12 27°	0.0
2	C1-O2-C3-C4 -179°; C5-C6-C7-C8 26°; C9-C10-C11-C12 155°	0.1
3	C1-O2-C3-C4 180°; C5-C6-C7-C8 -153°; C9-C10-C11-C12 -176°	1.3
4	C1-O2-C3-C4 -180°; C5-C6-C7-C8 151°; C9-C10-C11-C12 -1°	1.7

COc1ccc(-c2ccc(C(F)(F)F)[nH]2)cc1

conformer	shape	relative energy (kJ/mol)
1	C1-O2-C3-C4 179°; C5-C6-C7-C8 26°; C9-C10-C11-F12 99°	0.0
2	C1-O2-C3-C4 0°; C5-C6-C7-C8 27°; C9-C10-C11-F12 15°	0.3

COc1ccc(-c2ccc(C)cc2)[nH]1

conformer	shape	relative energy (kJ/mol)
1	C1-O2-C3-C4 -1°; C5-C6-C7-C8 155°	0.0
2	C1-O2-C3-C4 174°; C5-C6-C7-C8 157°	16.1

COc1ccc(-c2ccc(C3CC3)[nH]2)cc1

conformer	shape	relative energy (kJ/mol)
1	C1-O2-C3-C4 -1°; C5-C6-C7-C8 26°; C9-C10-C11-C12 -102°	0.0
2	C1-O2-C3-C4 -1°; C5-C6-C7-C8 155°; C9-C10-C11-C12 28°	0.0
3	C1-O2-C3-C4 1°; C5-C6-C7-C8 29°; C9-C10-C11-C12 36°	0.4
4	C1-O2-C3-C4 1°; C5-C6-C7-C8 -150°; C9-C10-C11-C12 47°	0.8
5	C1-O2-C3-C4 -1°; C5-C6-C7-C8 -155°; C9-C10-C11-C12 146°	3.6

COc1ccc(-c2ccc(Cl)cc2)[nH]1

conformer	shape	relative energy (kJ/mol)
1	C1-O2-C3-C4 1°; C5-C6-C7-C8 0°	0.0
2	C1-O2-C3-C4 -174°; C5-C6-C7-C8 -158°	15.2